Vibrations of COC[C@@H]1C=C[C@H](C(=O)O)C=C1, C9H12O3, computed (gas phase, harmonic)

Frequencies (harmonic, cm-1): 60, 72, 94, 104, 157, 182, 224, 235, 299, 332, 386, 416, 456, 574, 579, 600, 706, 727, 738, 773, 792, 846, 898, 936, 945, 963, 999, 1001, 1018, 1060, 1069, 1134, 1168, 1188, 1189, 1214, 1228, 1234, 1262, 1303, 1313, 1359, 1376, 1381, 1415, 1416, 1445, 1484, 1501, 1511, 1527, 1687, 1732, 1823, 2987, 3010, 3015, 3030, 3073, 3074, 3150, 3156, 3157, 3180, 3182, 3550
Zero-point energy: 525 kJ/mol
Entropy at 298.15 K (vibrations below 60 cm^-1 counted as 60): 442.3 J/(mol K)
Rotational constants (GHz): 1.382, 0.792, 0.624